Tautomeric equilibria, calculated (gas phase, 298.15 K, machine-learned potential, ±0.6 kcal/mol)

tautomer A: tautomer B; ΔH (A to B) (kcal/mol); ΔG (A to B) (kcal/mol)
C=C(C)CC(=O)OC(C)CCC(C)=O: C=C(C)C=C(O)OC(C)CCC(C)=O; 22.3; 22.3
C=C(C)CC(=O)OC(C)CCC(C)=O: C=C(C)C=C(O)OC(C)CC=C(C)O; 31.2; 31.9
C=C(C)CC(=O)OC(C)CCC(C)=O: C=C(C)CC(=O)OC(C)CCC(=C)O; 10.0; 11.2
C=C(C)CC(=O)OC(C)CCC(C)=O: C=C(C)C=C(O)OC(C)CCC(=C)O; 35.0; 35.4